## Conformers (calculated, isolated molecules, atoms numbered as in the SMILES, hydrogens last, ±0.1 kcal/mol)

### S=C(S)Cc1ccco1

conformer	shape	ΔE (kcal/mol)
1	S1-C2-S3-H10 176°; S1-C2-C4-C5 -138°; C2-C4-C5-C6 -115°	0.00
2	S1-C2-S3-H10 -178°; S1-C2-C4-C5 120°; C2-C4-C5-C6 -90°	0.23
3	S1-C2-S3-H10 1°; S1-C2-C4-C5 126°; C2-C4-C5-C6 -89°	0.35

### S=CCCCl

conformer	shape	ΔE (kcal/mol)
1	S1-C2-C3-C4 -113°; C2-C3-C4-Cl5 -64°	0.00
2	S1-C2-C3-C4 -110°; C2-C3-C4-Cl5 -177°	0.39

### S=CCCc1ccccc1

conformer	shape	ΔE (kcal/mol)
1	S1-C2-C3-C4 113°; C2-C3-C4-C5 62°; C3-C4-C5-C6 -101°	0.00
2	S1-C2-C3-C4 111°; C2-C3-C4-C5 179°; C3-C4-C5-C6 86°	0.09
3	S1-C2-C3-C4 122°; C2-C3-C4-C5 -63°; C3-C4-C5-C6 -75°	0.37

### S=CCS

conformer	shape	ΔE (kcal/mol)
1	S1-C2-C3-S4 -114°; C2-C3-S4-H8 62°	0.00
2	S1-C2-C3-S4 -116°; C2-C3-S4-H8 -72°	1.39
3	S1-C2-C3-S4 -116°; C2-C3-S4-H8 -132°	2.19